Electron affinities of radicals, computed (gas phase, 298.15 K, machine-learned potential, ±2 kJ/mol)

| radical | anion | electron affinity (kJ/mol) |
| --- | --- | --- |
| [O]c1cncc(C=O)c1 | O=Cc1cncc([O-])c1 | 291 |
| [O]C(=O)c1cncc(C=O)c1 | O=Cc1cncc(C(=O)[O-])c1 | 402 |